A distorted molecule, calculated positions (nm), relaxed positions (nm), forces (kJ/mol/nm, ±9) and work on the way back, half of force times distance (kJ/mol). Atoms in the order of the SMILES, hydrogens last

## O=C(CCCl)Cc1ccco1

atom	x (nm)	y (nm)	z (nm)	x0 (nm)	y0 (nm)	z0 (nm)	Fx (kJ/mol/nm)	Fy (kJ/mol/nm)	Fz (kJ/mol/nm)	work (kJ/mol)
O1	-0.2435	0.0890	0.1041	-0.2437	0.0889	0.1039	-2701	766	1825	0.0
C2	-0.1532	0.0532	0.0393	-0.1491	0.0521	0.0380	3138	-1304	-1977	8.4
C3	-0.1201	-0.0979	0.0117	-0.1210	-0.0942	0.0129	-1031	1970	680	4.5
C4	-0.2310	-0.1831	0.0692	-0.2292	-0.1821	0.0710	1111	379	1745	2.8
Cl5	-0.1901	-0.3500	0.0388	-0.1920	-0.3541	0.0401	-49	-1031	-141	2.1
C6	-0.0575	0.1566	-0.0232	-0.0551	0.1532	-0.0263	953	-1850	-1514	6.6
C7	0.0863	0.1080	-0.0316	0.0864	0.1093	-0.0325	-1157	724	636	0.1
C8	0.1721	0.0793	-0.1313	0.1713	0.0790	-0.1339	-513	19	-2025	2.8
C9	0.2932	0.0391	-0.0708	0.2943	0.0379	-0.0728	1557	-748	-630	1.9
C10	0.2728	0.0466	0.0620	0.2743	0.0462	0.0607	421	-53	-391	0.6
O11	0.1489	0.0893	0.0880	0.1480	0.0895	0.0877	-774	208	488	0.3
H12	-0.1106	-0.1084	-0.0944	-0.1105	-0.1104	-0.0947	38	-250	-662	0.4
H13	-0.0225	-0.1154	0.0546	-0.0238	-0.1189	0.0562	158	-350	225	0.7
H14	-0.3267	-0.1616	0.0297	-0.3259	-0.1618	0.0262	-756	199	-593	0.7
H15	-0.2390	-0.1703	0.1806	-0.2372	-0.1696	0.1784	173	-54	-1071	1.3
H16	-0.0672	0.2479	0.0283	-0.0661	0.2469	0.0281	-80	1054	652	-0.6
H17	-0.0878	0.1712	-0.1287	-0.0903	0.1696	-0.1284	-83	12	495	0.2
H18	0.1516	0.0838	-0.2404	0.1490	0.0853	-0.2388	116	8	1113	0.7
H19	0.3854	0.0028	-0.1204	0.3847	0.0067	-0.1219	-861	444	441	0.8
H20	0.3368	0.0280	0.1436	0.3363	0.0265	0.1462	341	-142	705	0.9

Sum of the work: 35.4 kJ/mol. Energy above the relaxed shape: 35.1 kJ/mol